## Conformers (calculated, gas phase, atoms numbered as in the SMILES, hydrogens last, from a machine-learned potential, ±0.1 kcal/mol)

### COC(=O)[C@H]1C[C@@H](Oc2cc(O)no2)[C@@H](SC)N1CN

| conformer | shape | energy above the lowest (kcal/mol) |
| --- | --- | --- |
| 1 | C1-O2-C3-O4 1°; O2-C3-C5-C6 117°; C6-C7-O8-C9 -165°; C7-O8-C9-C10 6°; C10-C11-O12-H29 -179° | 0.00 |
| 2 | C1-O2-C3-O4 1°; O2-C3-C5-C6 80°; C6-C7-O8-C9 -78°; C7-O8-C9-C10 -2°; C10-C11-O12-H29 -179° | 1.84 |
| 3 | C1-O2-C3-O4 -3°; O2-C3-C5-C6 175°; C6-C7-O8-C9 -171°; C7-O8-C9-C10 3°; C10-C11-O12-H29 -180° | 2.39 |
| 4 | C1-O2-C3-O4 1°; O2-C3-C5-C6 62°; C6-C7-O8-C9 -75°; C7-O8-C9-C10 175°; C10-C11-O12-H29 -180° | 2.56 |
| 5 | C1-O2-C3-O4 1°; O2-C3-C5-C6 -60°; C6-C7-O8-C9 -171°; C7-O8-C9-C10 -175°; C10-C11-O12-H29 3° | 3.10 |

### COC(=O)[C@H]1C[C@H](S(C)(=O)=O)CC[C@H]1CN

| conformer | shape | energy above the lowest (kcal/mol) |
| --- | --- | --- |
| 1 | C1-O2-C3-O4 -2°; O2-C3-C5-C6 144°; C6-C7-S8-C9 68°; C13-C14-C15-N16 -177°; C14-C15-N16-H34 -82°; C3 on C5 axial; S8 on C7 equatorial; C15 on C14 equatorial | 0.00 |
| 2 | C1-O2-C3-O4 1°; O2-C3-C5-C6 83°; C6-C7-S8-C9 175°; C13-C14-C15-N16 -180°; C14-C15-N16-H34 -171°; C3 on C5 axial; S8 on C7 equatorial; C15 on C14 equatorial | 0.82 |
| 3 | C1-O2-C3-O4 -2°; O2-C3-C5-C6 136°; C6-C7-S8-C9 67°; C13-C14-C15-N16 -65°; C14-C15-N16-H34 61°; C3 on C5 axial; S8 on C7 equatorial; C15 on C14 equatorial | 1.55 |
| 4 | C1-O2-C3-O4 3°; O2-C3-C5-C6 -43°; C6-C7-S8-C9 174°; C13-C14-C15-N16 56°; C14-C15-N16-H34 -146°; C3 on C5 axial; S8 on C7 equatorial; C15 on C14 equatorial; hydrogen bond N16-H···O4 2.28 Å | 2.43 |
| 5 | C1-O2-C3-O4 2°; O2-C3-C5-C6 85°; C6-C7-S8-C9 176°; C13-C14-C15-N16 38°; C14-C15-N16-H34 177°; C3 on C5 axial; S8 on C7 equatorial; C15 on C14 equatorial; hydrogen bond N16-H···O4 2.19 Å | 3.45 |